## Calculated conformers (gas phase, atoms numbered as in the SMILES, hydrogens last, ±0.4 kJ/mol)

### CN(C)[C@@H]1C[C@@H](NCc2ccoc2)[C@@H]2CCNC[C@@H]2N1

{"conformer": "1", "shape": "C1-N2-C4-C5 -72°; C5-C6-N7-C8 -64°; C6-N7-C8-C9 -176°; N7-C8-C9-C10 58°", "delta_e_kj_per_mol": 0.00}
{"conformer": "2", "shape": "C1-N2-C4-C5 -72°; C5-C6-N7-C8 -67°; C6-N7-C8-C9 -72°; N7-C8-C9-C10 151°", "delta_e_kj_per_mol": 0.08}
{"conformer": "3", "shape": "C1-N2-C4-C5 -74°; C5-C6-N7-C8 -68°; C6-N7-C8-C9 99°; N7-C8-C9-C10 52°", "delta_e_kj_per_mol": 3.08}
{"conformer": "4", "shape": "C1-N2-C4-C5 -72°; C5-C6-N7-C8 -168°; C6-N7-C8-C9 -91°; N7-C8-C9-C10 -45°", "delta_e_kj_per_mol": 4.82}
{"conformer": "5", "shape": "C1-N2-C4-C5 59°; C5-C6-N7-C8 59°; C6-N7-C8-C9 168°; N7-C8-C9-C10 56°", "delta_e_kj_per_mol": 8.71}

### CN(C)[C@@H]1C[C@@H](NCc2ccoc2)[C@@H]2CCNC[C@H]2N1

{"conformer": "1", "shape": "C1-N2-C4-C5 -172°; C5-C6-N7-C8 -69°; C6-N7-C8-C9 -180°; N7-C8-C9-C10 54°", "delta_e_kj_per_mol": 0.00}
{"conformer": "2", "shape": "C1-N2-C4-C5 -77°; C5-C6-N7-C8 -74°; C6-N7-C8-C9 92°; N7-C8-C9-C10 49°", "delta_e_kj_per_mol": 0.68}
{"conformer": "3", "shape": "C1-N2-C4-C5 -73°; C5-C6-N7-C8 -173°; C6-N7-C8-C9 73°; N7-C8-C9-C10 -157°", "delta_e_kj_per_mol": 1.48}
{"conformer": "4", "shape": "C1-N2-C4-C5 59°; C5-C6-N7-C8 -92°; C6-N7-C8-C9 76°; N7-C8-C9-C10 56°", "delta_e_kj_per_mol": 2.42}
{"conformer": "5", "shape": "C1-N2-C4-C5 -54°; C5-C6-N7-C8 -143°; C6-N7-C8-C9 60°; N7-C8-C9-C10 64°", "delta_e_kj_per_mol": 2.47}